Isomers, calculated (gas phase, 298.15 K)

C3H6ClNOSi (±0.17 kcal/mol)

isomer,relative enthalpy (kcal/mol)
O=C1N[C@@H](Cl)[C@H]1[SiH3],0.0
O=C1N[C@@H](Cl)[C@@H]1[SiH3],0.1

C13H16N6O4S (±1 kcal/mol)

isomer,relative enthalpy (kcal/mol)
CCOc1c(NC(C)=O)cnn1[C@@H](NC(C)=O)C(=O)c1csnn1,20.5
CN(c1nccc2c(N)cncc12)[C@@H]([N+](=O)[O-])C1(S(N)(=O)=O)CC1,79.9
COCOc1nncc(NC(=O)NCSc2ccncc2OC)n1,32.1
COc1cnncc1S(=O)(=O)Nc1ccc([C@@H](N)NC(C)=O)cn1,27.8
O=C(Nc1nnc(O[C@@H]2CCNCO2)s1)c1ccnnc1CCO,44.9
COCON(C/N=N/c1ncccn1)c1cccc(S(N)(=O)=O)c1,90.2
CC(=O)N[C@@](O)(NC[C@H](C)OC(=O)c1nnsn1)c1ccccn1,0.0

C6H11FO2S (±0.2 kcal/mol)

isomer,relative enthalpy (kcal/mol)
C[S@@](=O)C[C@@H](CF)CC=O,0.3
C[S@@](=O)C[C@H](CF)CC=O,0.0

C12H13NO4 (±0.7 kcal/mol)

isomer,relative enthalpy (kcal/mol)
O=C(O)[C@@H](CC1CC1)c1ccc([N+](=O)[O-])cc1,82.8
CC(=O)COC(=O)c1cccc(NC(C)=O)c1,0.0
COc1ccc([C@@H]2COC(=O)[C@H]2C(N)=O)cc1,5.1
CC(=O)N[C@@H]1COC(=O)[C@@H]1Oc1ccccc1,12.6
COc1ccc(CC(=O)C(=O)CC(N)=O)cc1,21.1
CC#CCOCOCc1ccc([N+](=O)[O-])cc1,134.4
O=C1NC(=O)[C@@H](Oc2ccccc2)[C@@H]1CCO,8.3
C=CO[C@@H](/C=C/c1ccc(OC)cc1)[N+](=O)[O-],121.5
CC(=O)NC(=O)/C=C/[C@@H](O)Oc1ccccc1,18.9
C#CC(Cc1ccc([N+](=O)[O-])cc1)(OC)OC,138.5
C=C(CO/C=C/[N+](=O)[O-])c1ccc(OC)cc1,123.6
O=CC[C@@H](C[C@@H]1CO1)c1ccc([N+](=O)[O-])cc1,111.7

C14H25N3O3S3 (±0.3 kcal/mol)

isomer,relative enthalpy (kcal/mol)
C=CNS(=O)(=O)[C@@]1(C[C@@]23COCC[C@H]2SCN3)CCCNSC1,7.0
C=CNS(=O)(=O)[C@@]1(C[C@@]23COCC[C@@H]2SCN3)CCCNSC1,0.0
C=CNS(=O)(=O)[C@@]1(C[C@]23COCC[C@@H]2SCN3)CCCNSC1,7.2
C=CNS(=O)(=O)[C@@]1(C[C@]23COCC[C@H]2SCN3)CCCNSC1,2.5

C7H11BrS (±0.19 kcal/mol)

isomer,relative enthalpy (kcal/mol)
C=C[C@@H](Br)S/C=C/CC,0.0
C=C[C@@H](Br)S/C=C\CC,0.1

C9H11BrO2S (±0.6 kcal/mol)

isomer,relative enthalpy (kcal/mol)
C[C@@H](CBr)OC(=O)Cc1cccs1,0.0
C[S@@](=O)C[C@H](Br)Oc1ccccc1,28.1

C12H24N4O3 (±0.3 kcal/mol)

isomer,relative enthalpy (kcal/mol)
CO/N=C(\C(=O)OC)[C@]1(N(C)C)CC[C@@H](NN)CC1,2.4
CO/N=C(/C(=O)OC)[C@]1(N(C)C)CC[C@@H](NN)CC1,5.9
CO/N=C(/C(=O)OC)[C@]1(N(C)C)CC[C@H](NN)CC1,5.7
CO/N=C(\C(=O)OC)[C@]1(N(C)C)CC[C@H](NN)CC1,0.0